**Calculated geometry (gas phase, Å, at the energy minimum)**

NN[C@]1(F)CC[C@]23CCC[C@@]2(S)CCN[C@@H]3S1, C11H20FN3S2:

37
NN[C@]1(F)CC[C@]23CCC[C@@]2(S)CCN[C@@H]3S1
N 1.3789 -2.1706 -3.7999
N 0.5499 -2.2493 -2.6454
C -0.1761 -1.0358 -2.4510
F -0.8577 -0.6991 -3.6393
C 0.7353 0.1307 -2.1126
C 1.1555 0.1008 -0.6499
C 0.0351 0.5493 0.3104
C 0.1650 2.0674 0.5723
C 1.1579 2.2197 1.7431
C 1.3808 0.8000 2.2992
C 0.2202 -0.0359 1.7434
S 0.7147 -1.7955 1.8629
C -1.0435 0.1973 2.5813
C -2.2788 -0.3100 1.8681
N -2.4159 0.4390 0.6249
C -1.3440 0.2819 -0.3108
S -1.4128 -1.3695 -1.1644
H 2.1028 -2.8661 -3.7013
H 0.8482 -2.3580 -4.6420
H -0.0979 -3.0287 -2.6902
H 1.5994 0.0401 -2.7684
H 0.2242 1.0579 -2.3724
H 1.4777 -0.9115 -0.4114
H 2.0213 0.7494 -0.5071
H 0.5030 2.5771 -0.3310
H -0.8089 2.4779 0.8337
H 0.7516 2.8834 2.5044
H 2.1011 2.6543 1.4169
H 2.3251 0.3914 1.9396
H 1.4024 0.7669 3.3888
H -0.1433 -2.2860 0.9590
H -1.1694 1.2681 2.7602
H -0.9204 -0.2949 3.5454
H -3.1680 -0.1240 2.4682
H -2.2034 -1.3938 1.7112
H -3.3058 0.2746 0.1771
H -1.5042 1.0014 -1.1128

Rotational constants (GHz): 0.657, 0.301, 0.289

COc1ccc(COC(=O)c2nnnc(CO)c2Br)cc1CCO, C15H16BrN3O5:

40
COc1ccc(COC(=O)c2nnnc(CO)c2Br)cc1CCO
C -3.5876 -0.6127 -2.8864
O -3.3875 -0.3231 -1.5127
C -2.4296 0.6031 -1.2035
C -1.6179 1.2131 -2.1538
C -0.6184 2.0874 -1.7385
C -0.4337 2.3693 -0.3913
C 0.7531 3.1633 0.0513
O 1.9020 2.2678 0.1330
C 1.9827 1.5461 1.2466
O 1.3187 1.6850 2.2388
C 3.0121 0.4629 1.1014
N 4.2839 0.8129 1.3365
N 5.2326 -0.0916 1.2629
N 4.9513 -1.3447 0.9487
C 3.7026 -1.7385 0.7010
C 3.5260 -3.1883 0.3476
O 4.7334 -3.8940 0.3566
C 2.6554 -0.8295 0.7726
Br 0.8795 -1.3274 0.4482
C -1.2906 1.7829 0.5413
C -2.2881 0.8983 0.1599
C -3.1279 0.1913 1.1863
C -2.4660 -1.0995 1.6618
O -2.0608 -1.9399 0.5892
H -4.3958 -1.3353 -2.9238
H -3.8743 0.2839 -3.4361
H -2.6899 -1.0439 -3.3312
H -1.7330 0.9997 -3.2047
H 0.0351 2.5337 -2.4765
H 0.6056 3.6340 1.0192
H 1.0506 3.9017 -0.6865
H 2.8192 -3.6305 1.0563
H 3.0578 -3.2426 -0.6404
H 5.4279 -3.2619 0.5844
H -1.1470 1.9893 1.5944
H -4.1122 -0.0334 0.7757
H -3.2722 0.8382 2.0527
H -3.1472 -1.6361 2.3270
H -1.5602 -0.8649 2.2217
H -2.6897 -1.8260 -0.1297

Rotational constants (GHz): 0.339, 0.146, 0.121

C=CC/N=C(/CC#N)OC, C7H10N2O:

20
C=CC/N=C(/CC#N)OC
C -3.3226 -0.7668 1.0412
C -3.0265 0.0425 0.0278
C -1.6435 0.3686 -0.4466
N -0.6222 -0.2993 0.3428
C 0.5813 -0.0115 0.0922
C 1.6724 -0.6830 0.8946
C 2.4913 -1.5860 0.0840
N 3.1429 -2.2841 -0.5670
O 0.9195 0.8624 -0.8861
C 2.2649 1.3268 -0.9887
H -2.5423 -1.2582 1.6028
H -4.3501 -0.9503 1.3189
H -3.8246 0.5241 -0.5261
H -1.5419 0.0809 -1.4980
H -1.4944 1.4528 -0.4251
H 2.3302 0.0480 1.3647
H 1.1776 -1.2540 1.6747
H 2.9591 0.5096 -1.1730
H 2.2729 2.0001 -1.8382
H 2.5559 1.8774 -0.0948

Rotational constants (GHz): 2.406, 0.699, 0.586

CC(=O)/C=C(/O)CC(C)=O, C7H10O3:

20
CC(=O)/C=C(/O)CC(C)=O
C -1.8365 0.7245 2.9777
C -0.8304 0.3482 1.9170
O -0.0581 -0.5832 2.0994
C -0.8802 1.1691 0.7059
C -0.1368 0.9953 -0.4074
O -0.2957 1.8564 -1.4238
C 0.9035 -0.0755 -0.5762
C 1.0418 -0.6345 -1.9755
C 1.5156 -2.0516 -2.0789
O 0.8108 0.0351 -2.9671
H -2.8473 0.6075 2.5858
H -1.7160 1.7721 3.2537
H -1.7035 0.0918 3.8490
H -1.5843 1.9900 0.6900
H 0.1258 1.4681 -2.2132
H 0.7410 -0.8611 0.1558
H 1.8822 0.3573 -0.3345
H 0.7399 -2.7105 -1.6873
H 2.3991 -2.1967 -1.4576
H 1.7289 -2.3021 -3.1128

Rotational constants (GHz): 2.489, 0.732, 0.586